## Calculated effects of one substituent (isolated molecules, 298.15 K, from a machine-learned potential, ±0.5 kcal/mol)

### Bond dissociation enthalpy

substituent      molecule                    product                              bond dissociation enthalpy (kcal/mol)
cyano            N#CN1CC(N)CC1=O             N#CN1CC(N)[CH]C1=O + [H]             95.9
tert-butyl       CC(C)(C)N1CC(N)CC1=O        CC(C)(C)N1CC(N)[CH]C1=O + [H]        95.7
methylthio       CSN1CC(N)CC1=O              CSN1CC(N)[CH]C1=O + [H]              96.1
carbamoyl        NC(=O)N1CC(N)CC1=O          NC(=O)N1CC(N)[CH]C1=O + [H]          97.1
methyl           CN1CC(N)CC1=O               CN1CC(N)[CH]C1=O + [H]               95.9
ethyl            CCN1CC(N)CC1=O              CCN1CC(N)[CH]C1=O + [H]              95.9
amino            NC1CC(=O)N(N)C1             NC1[CH]C(=O)N(N)C1 + [H]             95.4
trifluoromethyl  NC1CC(=O)N(C(F)(F)F)C1      NC1[CH]C(=O)N(C(F)(F)F)C1 + [H]      95.6
aminomethyl      NCN1CC(N)CC1=O              NCN1CC(N)[CH]C1=O + [H]              95.6
ethynyl          C#CN1CC(N)CC1=O             C#CN1CC(N)[CH]C1=O + [H]             95.4
phenyl           NC1CC(=O)N(c2ccccc2)C1      NC1[CH]C(=O)N(c2ccccc2)C1 + [H]      95.0
bromo            NC1CC(=O)N(Br)C1            NC1[CH]C(=O)N(Br)C1 + [H]            95.7
fluoro           NC1CC(=O)N(F)C1             NC1[CH]C(=O)N(F)C1 + [H]             95.3
hydroxymethyl    NC1CC(=O)N(CO)C1            NC1[CH]C(=O)N(CO)C1 + [H]            95.9
vinyl            C=CN1CC(N)CC1=O             C=CN1CC(N)[CH]C1=O + [H]             95.0
acetyl           CC(=O)N1CC(N)CC1=O          CC(=O)N1CC(N)[CH]C1=O + [H]          96.0
formyl           NC1CC(=O)N(C=O)C1           NC1[CH]C(=O)N(C=O)C1 + [H]           95.9
hydroxy          NC1CC(=O)N(O)C1             NC1[CH]C(=O)N(O)C1 + [H]             94.9
cyclopropyl      NC1CC(=O)N(C2CC2)C1         NC1[CH]C(=O)N(C2CC2)C1 + [H]         95.8
acetoxy          CC(=O)ON1CC(N)CC1=O         CC(=O)ON1CC(N)[CH]C1=O + [H]         97.3
benzyl           NC1CC(=O)N(Cc2ccccc2)C1     NC1[CH]C(=O)N(Cc2ccccc2)C1 + [H]     95.7
chloro           NC1CC(=O)N(Cl)C1            NC1[CH]C(=O)N(Cl)C1 + [H]            95.7
carboxy          NC1CC(=O)N(C(=O)O)C1        NC1[CH]C(=O)N(C(=O)O)C1 + [H]        96.1
methylsulfonyl   CS(=O)(=O)N1CC(N)CC1=O      CS(=O)(=O)N1CC(N)[CH]C1=O + [H]      96.6
H                NC1CNC(=O)C1                NC1[CH]C(=O)NC1 + [H]                96.2
acetamido        CC(=O)NN1CC(N)CC1=O         CC(=O)NN1CC(N)[CH]C1=O + [H]         96.6
mercapto         NC1CC(=O)N(S)C1             NC1[CH]C(=O)N(S)C1 + [H]             95.6
nitro            NC1CC(=O)N([N+](=O)[O-])C1  NC1[CH]C(=O)N([N+](=O)[O-])C1 + [H]  95.5
methoxy          CON1CC(N)CC1=O              CON1CC(N)[CH]C1=O + [H]              95.3
dimethylamino    CN(C)N1CC(N)CC1=O           CN(C)N1CC(N)[CH]C1=O + [H]           96.1
methoxycarbonyl  COC(=O)N1CC(N)CC1=O         COC(=O)N1CC(N)[CH]C1=O + [H]         95.9
isopropyl        CC(C)N1CC(N)CC1=O           CC(C)N1CC(N)[CH]C1=O + [H]           96.0

substituent                molecule                       product                              bond dissociation enthalpy (kcal/mol)
acetoxy                    CC(=O)Oc1cnn[nH]1              CC(=O)OC1=CN=N[N]1 + [H]             100.8
4-methoxyphenyl            COc1ccc(-c2cnn[nH]2)cc1        COc1ccc(C2=CN=N[N]2)cc1 + [H]        96.1
dimethylphosphino          CP(C)c1cnn[nH]1                CP(C)C1=CN=N[N]1 + [H]               100.7
phenyl                     c1ccc(-c2cnn[nH]2)cc1          C1=C(c2ccccc2)[N]N=N1 + [H]          98.6
4-pyridyl                  c1cc(-c2cnn[nH]2)ccn1          C1=C(c2ccncc2)[N]N=N1 + [H]          101.1
2-thienyl                  c1csc(-c2cnn[nH]2)c1           C1=C(c2cccs2)[N]N=N1 + [H]           95.0
ethyl                      CCc1cnn[nH]1                   CCC1=CN=N[N]1 + [H]                  104.3
4-fluorophenyl             Fc1ccc(-c2cnn[nH]2)cc1         Fc1ccc(C2=CN=N[N]2)cc1 + [H]         98.1
fluoromethyl               FCc1cnn[nH]1                   FCC1=CN=N[N]1 + [H]                  105.6
phenoxy                    c1ccc(Oc2cnn[nH]2)cc1          C1=C(Oc2ccccc2)[N]N=N1 + [H]         95.6
acetamido                  CC(=O)Nc1cnn[nH]1              CC(=O)NC1=CN=N[N]1 + [H]             96.5
2-oxopropyl                CC(=O)Cc1cnn[nH]1              CC(=O)CC1=CN=N[N]1 + [H]             106.5
hydroxymethyl              OCc1cnn[nH]1                   OCC1=CN=N[N]1 + [H]                  106.2
formyl                     O=Cc1cnn[nH]1                  O=CC1=CN=N[N]1 + [H]                 110.2
dimethylamino              CN(C)c1cnn[nH]1                CN(C)C1=CN=N[N]1 + [H]               84.8
nitro                      O=[N+]([O-])c1cnn[nH]1         O=[N+]([O-])C1=CN=N[N]1 + [H]        111.9
4-(trifluoromethyl)phenyl  FC(F)(F)c1ccc(-c2cnn[nH]2)cc1  FC(F)(F)c1ccc(C2=CN=N[N]2)cc1 + [H]  99.8
chloro                     Clc1cnn[nH]1                   ClC1=CN=N[N]1 + [H]                  102.4
methylsulfonyl             CS(=O)(=O)c1cnn[nH]1           CS(=O)(=O)C1=CN=N[N]1 + [H]          109.3
oxiranyl                   c1nn[nH]c1C1CO1                C1=C(C2CO2)[N]N=N1 + [H]             105.0
methoxycarbonyl            COC(=O)c1cnn[nH]1              COC(=O)C1=CN=N[N]1 + [H]             113.2
fluoro                     Fc1cnn[nH]1                    FC1=CN=N[N]1 + [H]                   100.1
dihydroxyboryl             OB(O)c1cnn[nH]1                OB(O)C1=CN=N[N]1 + [H]               112.5
propynyl                   CC#Cc1cnn[nH]1                 CC#CC1=CN=N[N]1 + [H]                101.8
cyano                      N#Cc1cnn[nH]1                  N#CC1=CN=N[N]1 + [H]                 108.9
trifluoromethoxy           FC(F)(F)Oc1cnn[nH]1            FC(F)(F)OC1=CN=N[N]1 + [H]           99.4
vinyl                      C=Cc1cnn[nH]1                  C=CC1=CN=N[N]1 + [H]                 99.1
2-furyl                    c1coc(-c2cnn[nH]2)c1           C1=C(c2ccco2)[N]N=N1 + [H]           95.8
trimethylsilyl             C[Si](C)(C)c1cnn[nH]1          C[Si](C)(C)C1=CN=N[N]1 + [H]         108.7
hydroxy                    Oc1cnn[nH]1                    OC1=CN=N[N]1 + [H]                   93.5
methoxymethyl              COCc1cnn[nH]1                  COCC1=CN=N[N]1 + [H]                 107.7
benzyl                     c1ccc(Cc2cnn[nH]2)cc1          C1=C(Cc2ccccc2)[N]N=N1 + [H]         104.6
H                          c1c[nH]nn1                     C1=CN=N[N]1 + [H]                    108.4
tert-butyl                 CC(C)(C)c1cnn[nH]1             CC(C)(C)C1=CN=N[N]1 + [H]            104.3
methoxy                    COc1cnn[nH]1                   COC1=CN=N[N]1 + [H]                  93.1
4-aminophenyl              Nc1ccc(-c2cnn[nH]2)cc1         Nc1ccc(C2=CN=N[N]2)cc1 + [H]         94.6
mercapto                   Sc1cnn[nH]1                    SC1=CN=N[N]1 + [H]                   97.2
carbamoyl                  NC(=O)c1cnn[nH]1               NC(=O)C1=CN=N[N]1 + [H]              107.4
ethynyl                    C#Cc1cnn[nH]1                  C#CC1=CN=N[N]1 + [H]                 103.8
allyl                      C=CCc1cnn[nH]1                 C=CCC1=CN=N[N]1 + [H]                105.2

### Proton affinity

substituent      molecule                   product                        proton affinity (kcal/mol)
hydroxymethyl    C=Cc1nccc(CO)n1            C=Cc1nccc(CO)[nH+]1            223.6
isopropyl        C=Cc1nccc(C(C)C)n1         C=Cc1nccc(C(C)C)[nH+]1         223.9
phenyl           C=Cc1nccc(-c2ccccc2)n1     C=Cc1nccc(-c2ccccc2)[nH+]1     224.9
trifluoromethyl  C=Cc1nccc(C(F)(F)F)n1      C=Cc1nccc(C(F)(F)F)[nH+]1      208.6
dimethylamino    C=Cc1nccc(N(C)C)n1         C=Cc1nccc(N(C)C)[nH+]1         228.5
cyclopropyl      C=Cc1nccc(C2CC2)n1         C=Cc1nccc(C2CC2)[nH+]1         222.7
aminomethyl      C=Cc1nccc(CN)n1            C=Cc1nccc(CN)[nH+]1            229.6
tert-butyl       C=Cc1nccc(C(C)(C)C)n1      C=Cc1nccc(C(C)(C)C)[nH+]1      225.1
chloro           C=Cc1nccc(Cl)n1            C=Cc1nccc(Cl)[nH+]1            212.1
nitro            C=Cc1nccc([N+](=O)[O-])n1  C=Cc1nccc([N+](=O)[O-])[nH+]1  205.5
ethynyl          C#Cc1ccnc(C=C)n1           C#Cc1ccnc(C=C)[nH+]1           219.2
hydroxy          C=Cc1nccc(O)n1             C=Cc1nccc(O)[nH+]1             214.2
vinyl            C=Cc1ccnc(C=C)n1           C=Cc1ccnc(C=C)[nH+]1           221.4
methoxycarbonyl  C=Cc1nccc(C(=O)OC)n1       C=Cc1nccc(C(=O)OC)[nH+]1       221.9
bromo            C=Cc1nccc(Br)n1            C=Cc1nccc(Br)[nH+]1            213.0
cyano            C=Cc1nccc(C#N)n1           C=Cc1nccc(C#N)[nH+]1           205.8
benzyl           C=Cc1nccc(Cc2ccccc2)n1     C=Cc1nccc(Cc2ccccc2)[nH+]1     227.9
fluoro           C=Cc1nccc(F)n1             C=Cc1nccc(F)[nH+]1             207.4
methoxy          C=Cc1nccc(OC)n1            C=Cc1nccc(OC)[nH+]1            219.1
methylthio       C=Cc1nccc(SC)n1            C=Cc1nccc(SC)[nH+]1            220.4
carboxy          C=Cc1nccc(C(=O)O)n1        C=Cc1nccc(C(=O)O)[nH+]1        215.5
amino            C=Cc1nccc(N)n1             C=Cc1nccc(N)[nH+]1             222.2
methylsulfonyl   C=Cc1nccc(S(C)(=O)=O)n1    C=Cc1nccc(S(C)(=O)=O)[nH+]1    212.0
acetyl           C=Cc1nccc(C(C)=O)n1        C=Cc1nccc(C(C)=O)[nH+]1        218.9
ethyl            C=Cc1nccc(CC)n1            C=Cc1nccc(CC)[nH+]1            223.1
mercapto         C=Cc1nccc(S)n1             C=Cc1nccc(S)[nH+]1             216.4
carbamoyl        C=Cc1nccc(C(N)=O)n1        C=Cc1nccc(C(N)=O)[nH+]1        216.7
acetoxy          C=Cc1nccc(OC(C)=O)n1       C=Cc1nccc(OC(C)=O)[nH+]1       221.3
formyl           C=Cc1nccc(C=O)n1           C=Cc1nccc(C=O)[nH+]1           214.9